**Conformers (computed, isolated molecules, atoms numbered as in the SMILES, hydrogens last, from a machine-learned potential, ±0.004 eV)**

**CCO[C@]1(OC)OCC[C@H]2C[C@@H](NC)[C@H]21**

conformer: shape | energy above the lowest (eV)
1: C1-C2-O3-C4 -171°; C2-O3-C4-O5 62°; O3-C4-O5-C6 58°; C11-C12-N13-C14 -87°; hydrogen bond N13-H···O5 2.30 Å | 0.000
2: C1-C2-O3-C4 -174°; C2-O3-C4-O5 -60°; O3-C4-O5-C6 -58°; C11-C12-N13-C14 -66°; hydrogen bond N13-H···O5 2.11 Å | 0.010
3: C1-C2-O3-C4 167°; C2-O3-C4-O5 51°; O3-C4-O5-C6 68°; C11-C12-N13-C14 -61° | 0.031
4: C1-C2-O3-C4 -168°; C2-O3-C4-O5 178°; O3-C4-O5-C6 -64°; C11-C12-N13-C14 -176°; hydrogen bond N13-H···O5 2.23 Å | 0.052

**COCC(C[C@H]1CO1)(OC)OC**

1: C1-O2-C3-C4 -169°; O2-C3-C4-C5 64°; C3-C4-C5-C6 65°; C4-C5-C6-C7 -151°; C3-C4-O9-C10 -50° | 0.000
2: C1-O2-C3-C4 95°; O2-C3-C4-C5 -173°; C3-C4-C5-C6 68°; C4-C5-C6-C7 -154°; C3-C4-O9-C10 -58° | 0.108
3: C1-O2-C3-C4 178°; O2-C3-C4-C5 -66°; C3-C4-C5-C6 165°; C4-C5-C6-C7 114°; C3-C4-O9-C10 -179° | 0.125
4: C1-O2-C3-C4 -178°; O2-C3-C4-C5 173°; C3-C4-C5-C6 57°; C4-C5-C6-C7 -152°; C3-C4-O9-C10 178° | 0.134
5: C1-O2-C3-C4 87°; O2-C3-C4-C5 53°; C3-C4-C5-C6 -71°; C4-C5-C6-C7 111°; C3-C4-O9-C10 -179° | 0.140

**C=C[C@H]1CCC[C@@H](C(=O)O)C1**

1: C1-C2-C3-C4 119°; C6-C7-C8-O9 16°; C7-C8-O10-H23 -178°; C2 on C3 equatorial; C8 on C7 equatorial | 0.000
2: C1-C2-C3-C4 118°; C6-C7-C8-O9 107°; C7-C8-O10-H23 178°; C2 on C3 equatorial; C8 on C7 equatorial | 0.001
3: C1-C2-C3-C4 -122°; C6-C7-C8-O9 108°; C7-C8-O10-H23 178°; C2 on C3 equatorial; C8 on C7 equatorial | 0.011
4: C1-C2-C3-C4 -121°; C6-C7-C8-O9 14°; C7-C8-O10-H23 -178°; C2 on C3 equatorial; C8 on C7 equatorial | 0.016
5: C1-C2-C3-C4 -3°; C6-C7-C8-O9 -127°; C7-C8-O10-H23 179°; C2 on C3 equatorial; C8 on C7 equatorial | 0.043

**CO/C(CP(C)C)=N/CCC#N**

1: C1-O2-C3-C4 -177°; O2-C3-C4-P5 102°; C3-C4-P5-C6 -170°; C3-N8-C9-C10 117°; N8-C9-C10-C11 175° | 0.000
2: C1-O2-C3-C4 -177°; O2-C3-C4-P5 95°; C3-C4-P5-C6 -75°; C3-N8-C9-C10 176°; N8-C9-C10-C11 178° | 0.009
3: C1-O2-C3-C4 177°; O2-C3-C4-P5 -99°; C3-C4-P5-C6 71°; C3-N8-C9-C10 -139°; N8-C9-C10-C11 -176° | 0.012
4: C1-O2-C3-C4 -179°; O2-C3-C4-P5 80°; C3-C4-P5-C6 -57°; C3-N8-C9-C10 180°; N8-C9-C10-C11 180° | 0.025
5: C1-O2-C3-C4 177°; O2-C3-C4-P5 -102°; C3-C4-P5-C6 68°; C3-N8-C9-C10 -117°; N8-C9-C10-C11 -58° | 0.025